# Bond lengths and angles (calculated, gas phase, atoms numbered as in the SMILES, hydrogens last)

## C1CS[C@@]23CC[C@@H]2CCC[C@H]3C1

bond,length (Å)
C1-C2,1.518
C2-S3,1.807
S3-C4,1.805
C4-C5,1.551
C5-C6,1.548
C6-C7,1.547
C7-C8,1.518
C8-C9,1.526
C9-C10,1.526
C10-C11,1.526
C11-C12,1.530
C12-C1,1.523
C7-C4,1.553
C11-C4,1.536
C1-H13,1.092
C1-H14,1.093
C2-H15,1.089
C2-H16,1.092
C5-H17,1.088
C5-H18,1.090
C6-H19,1.089
C6-H20,1.087
C7-H21,1.093
C8-H22,1.093
C8-H23,1.093
C9-H24,1.091
C9-H25,1.094
C10-H26,1.093
C10-H27,1.093
C11-H28,1.097
C12-H29,1.092
C12-H30,1.095

angle,value (degrees)
C2-C1-C12,110.9
C1-C2-S3,111.7
C2-S3-C4,101.2
S3-C4-C5,119.5
S3-C4-C7,110.5
S3-C4-C11,113.5
C5-C4-C7,87.7
C5-C4-C11,111.0
C7-C4-C11,111.9
C4-C5-C6,88.0
C5-C6-C7,88.0
C6-C7-C8,123.1
C6-C7-C4,88.0
C8-C7-C4,118.4

## C1CS[C@@]23CC[C@H]2CCC[C@@H]3C1

bond,length (Å)
C1-C2,1.530
C2-S3,1.822
S3-C4,1.835
C4-C5,1.566
C5-C6,1.565
C6-C7,1.542
C7-C8,1.508
C8-C9,1.569
C9-C10,1.557
C10-C11,1.526
C11-C12,1.519
C12-C1,1.535
C7-C4,1.522
C11-C4,1.533
C1-H13,1.092
C1-H14,1.093
C2-H15,1.089
C2-H16,1.091
C5-H17,1.087
C5-H18,1.091
C6-H19,1.087
C6-H20,1.088
C7-H21,1.095
C8-H22,1.091
C8-H23,1.090
C9-H24,1.091
C9-H25,1.091
C10-H26,1.092
C10-H27,1.092
C11-H28,1.096
C12-H29,1.094
C12-H30,1.092

angle,value (degrees)
C2-C1-C12,114.6
C1-C2-S3,115.8
C2-S3-C4,92.9
S3-C4-C5,105.4
S3-C4-C7,117.0
S3-C4-C11,105.5
C5-C4-C7,85.2
C5-C4-C11,132.0
C7-C4-C11,111.7
C4-C5-C6,86.6
C5-C6-C7,84.5
C6-C7-C8,141.0
C6-C7-C4,88.9
C8-C7-C4,114.0

## C1CS[C@@]23CCC[C@@H]2[C@@H]3C1

bond,length (Å)
C1-C2,1.542
C2-S3,1.849
S3-C4,1.776
C4-C5,1.527
C5-C6,1.532
C6-C7,1.532
C7-C8,1.507
C8-C9,1.509
C9-C10,1.507
C10-C1,1.563
C8-C4,1.531
C9-C4,1.501
C1-H11,1.091
C1-H12,1.089
C2-H13,1.090
C2-H14,1.089
C5-H15,1.089
C5-H16,1.092
C6-H17,1.089
C6-H18,1.089
C7-H19,1.090
C7-H20,1.092
C8-H21,1.081
C9-H22,1.085
C10-H23,1.088
C10-H24,1.091

angle,value (degrees)
C2-C1-C10,115.5
C1-C2-S3,115.6
C2-S3-C4,94.9
S3-C4-C5,116.6
S3-C4-C8,135.2
S3-C4-C9,108.7
C5-C4-C8,105.7
C5-C4-C9,117.5
C8-C4-C9,59.7
C4-C5-C6,106.8
C5-C6-C7,104.9
C6-C7-C8,105.0
C7-C8-C9,123.0
C7-C8-C4,108.7

## C1CS[C@@]23CCC[C@@H]2[C@H]3C1

bond,length (Å)
C1-C2,1.520
C2-S3,1.807
S3-C4,1.785
C4-C5,1.530
C5-C6,1.535
C6-C7,1.537
C7-C8,1.520
C8-C9,1.503
C9-C10,1.512
C10-C1,1.524
C8-C4,1.519
C9-C4,1.508
C1-H11,1.092
C1-H12,1.092
C2-H13,1.089
C2-H14,1.091
C5-H15,1.092
C5-H16,1.088
C6-H17,1.091
C6-H18,1.089
C7-H19,1.089
C7-H20,1.092
C8-H21,1.082
C9-H22,1.086
C10-H23,1.092
C10-H24,1.093

angle,value (degrees)
C2-C1-C10,110.8
C1-C2-S3,112.2
C2-S3-C4,101.5
S3-C4-C5,116.5
S3-C4-C8,122.6
S3-C4-C9,122.1
C5-C4-C8,106.9
C5-C4-C9,116.0
C8-C4-C9,59.5
C4-C5-C6,104.7
C5-C6-C7,105.4
C6-C7-C8,104.4
C7-C8-C9,117.4
C7-C8-C4,108.3

## C1CS[C@@]23CNCC[C@@H]2CC[C@@H]3C1

bond,length (Å)
C1-C2,1.525
C2-S3,1.816
S3-C4,1.815
C4-C5,1.540
C5-N6,1.455
N6-C7,1.459
C7-C8,1.526
C8-C9,1.525
C9-C10,1.549
C10-C11,1.549
C11-C12,1.532
C12-C13,1.517
C13-C1,1.530
C9-C4,1.536
C12-C4,1.532
C1-H14,1.092
C1-H15,1.092
C2-H16,1.089
C2-H17,1.091
C5-H18,1.094
C5-H19,1.089
N6-H20,1.015
C7-H21,1.090
C7-H22,1.093
C8-H23,1.093
C8-H24,1.093
C9-H25,1.093
C10-H26,1.089
C10-H27,1.090
C11-H28,1.091
C11-H29,1.089
C12-H30,1.096
C13-H31,1.092
C13-H32,1.094

angle,value (degrees)
C2-C1-C13,113.5
C1-C2-S3,114.0
C2-S3-C4,97.7
S3-C4-C5,110.1
S3-C4-C9,112.1
S3-C4-C12,110.0
C5-C4-C9,109.4
C5-C4-C12,113.7
C9-C4-C12,101.3
C4-C5-N6,114.1
C5-N6-C7,111.2
N6-C7-C8,113.3
C7-C8-C9,111.9
C8-C9-C10,115.2

## C1CS[C@@]23CNCC[C@H]2CC[C@@H]3C1

bond,length (Å)
C1-C2,1.533
C2-S3,1.829
S3-C4,1.840
C4-C5,1.541
C5-N6,1.466
N6-C7,1.467
C7-C8,1.544
C8-C9,1.513
C9-C10,1.524
C10-C11,1.544
C11-C12,1.529
C12-C13,1.515
C13-C1,1.537
C9-C4,1.543
C12-C4,1.547
C1-H14,1.092
C1-H15,1.092
C2-H16,1.090
C2-H17,1.090
C5-H18,1.088
C5-H19,1.094
N6-H20,1.012
C7-H21,1.089
C7-H22,1.094
C8-H23,1.092
C8-H24,1.092
C9-H25,1.099
C10-H26,1.089
C10-H27,1.092
C11-H28,1.090
C11-H29,1.093
C12-H30,1.095
C13-H31,1.093
C13-H32,1.092

angle,value (degrees)
C2-C1-C13,115.6
C1-C2-S3,117.4
C2-S3-C4,95.0
S3-C4-C5,106.4
S3-C4-C9,117.6
S3-C4-C12,104.4
C5-C4-C9,103.5
C5-C4-C12,122.9
C9-C4-C12,102.9
C4-C5-N6,110.5
C5-N6-C7,116.0
N6-C7-C8,116.2
C7-C8-C9,104.4
C8-C9-C10,128.2